# Calculated proton affinities (gas phase, 298.15 K, from a machine-learned potential, ±0.5 kcal/mol)

## NC(=O)CC(=O)N=COc1ccccc1

ion formed	atom	proton affinity (kcal/mol)
NC(=O)CC(=O)[NH+]=COc1ccccc1	N	226.2
NC(=[OH+])CC(=O)N=COc1ccccc1	O	220.6
NC(=O)CC(=[OH+])N=COc1ccccc1	O	220.3
NC(=O)CC(=O)N=C[OH+]c1ccccc1	O	181.8

## NCCOC(=O)C(O)C1CC1

ion formed	atom	proton affinity (kcal/mol)
[NH3+]CCOC(=O)C(O)C1CC1	N	223.5

## COCC(=O)C=C(O)S

ion formed	atom	proton affinity (kcal/mol)
COCC(=[OH+])C=C(O)S	O	209.9

## C=CS(=O)(=O)CCC=O

ion formed	atom	proton affinity (kcal/mol)
C=CS(=O)(=[OH+])CCC=O	O	203.3

## C#CC1OC1CCl

ion formed	atom	proton affinity (kcal/mol)
C#CC1[OH+]C1CCl	O	188.2

## Brc1ccnc(Cc2ccccc2)n1

ion formed	atom	proton affinity (kcal/mol)
Brc1cc[nH+]c(Cc2ccccc2)n1	N	221.3
Brc1ccnc(Cc2ccccc2)[nH+]1	N	218.9

## CCc1cncc(C(=O)OC)c1

ion formed	atom	proton affinity (kcal/mol)
CCc1c[nH+]cc(C(=O)OC)c1	N	224.5
CCc1cncc(C(=[OH+])OC)c1	O	199.5
CCc1cncc(C(=O)[OH+]C)c1	O	177.8

## C=CC(CC(C)=O)NC=CCOC

ion formed	atom	proton affinity (kcal/mol)
C=CC(CC(C)=O)[NH2+]C=CCOC	N	235.6